Enthalpies of homolysis, computed (isolated molecules, 298.15 K, ±2 kJ/mol):

O=[N+]([O-])CC#Cc1ccncc1

bond: radicals formed, enthalpy of homolysis (kJ/mol)
- C-C: [C]#CC[N+](=O)[O-] + [c]1ccncc1, 585
- C-C: [CH2][N+](=O)[O-] + [C]#Cc1ccncc1, 501
- C-H: O=[N+]([O-])CC#Cc1[c]cncc1 + [H], 479
- C-H: O=[N+]([O-])CC#Cc1c[c]ncc1 + [H], 451
- C-H: O=[N+]([O-])[CH]C#Cc1ccncc1 + [H], 353
- C-N: O=[N+][O-] + [CH2]C#Cc1ccncc1, 176

O=[N+]([O-])c1ccc(C#CCC(F)(F)F)cc1

- C-C: O=[N+]([O-])c1cc[c]cc1 + [C]#CCC(F)(F)F, 588
- C-F: O=[N+]([O-])c1ccc(C#CC[C](F)F)cc1 + [F], 534
- C-C: [C]#Cc1ccc([N+](=O)[O-])cc1 + [CH2]C(F)(F)F, 522
- C-H: O=[N+]([O-])c1[c]cc(C#CCC(F)(F)F)cc1 + [H], 484
- C-H: O=[N+]([O-])c1c[c]c(C#CCC(F)(F)F)cc1 + [H], 480
- C-H: O=[N+]([O-])c1ccc(C#C[CH]C(F)(F)F)cc1 + [H], 372
- C-C: [CH2]C#Cc1ccc([N+](=O)[O-])cc1 + F[C](F)F, 353
- C-N: O=[N+][O-] + FC(F)(F)CC#Cc1cc[c]cc1, 306